Computed positions (Å) and forces (eV/Å, ±0.009), distorted molecules. Atoms in the order of the SMILES, hydrogens last

# C=C(C)CSC(=O)C[S@@](C)=O

Energy above the relaxed shape: 1.229 eV

atom	x (Å)	y (Å)	z (Å)	Fx (eV/Å)	Fy (eV/Å)	Fz (eV/Å)
C1	-1.465	1.747	-0.621	-1.273	-0.033	4.069
C2	-0.969	1.729	0.647	-1.877	-0.897	0.590
C3	-1.887	1.297	1.828	-0.383	2.083	-1.111
C4	0.473	1.963	1.012	-0.954	-1.685	-3.736
S5	1.249	0.378	1.281	0.618	-1.053	0.353
C6	1.637	-0.175	-0.372	-0.613	2.040	-0.393
O7	1.488	0.557	-1.340	0.103	-0.794	0.618
C8	2.125	-1.562	-0.433	0.860	-0.799	-2.459
S9	0.826	-2.806	-0.187	-3.280	5.749	3.969
C10	-0.389	-2.141	-1.309	2.593	1.351	-2.959
O11	1.249	-4.031	-0.648	2.455	-5.936	-2.825
H12	-0.879	2.032	-1.372	2.317	0.964	-3.060
H13	-2.529	1.725	-0.795	-0.076	-0.485	0.062
H14	-1.568	0.417	2.304	0.625	-1.257	0.446
H15	-2.932	1.157	1.506	0.503	0.048	-0.027
H16	-1.898	2.082	2.603	0.053	-0.182	-0.266
H17	0.616	2.498	1.869	0.309	1.579	2.146
H18	0.942	2.385	0.124	0.369	0.301	0.308
H19	2.838	-1.758	0.356	0.297	-0.164	0.014
H20	2.553	-1.767	-1.498	-0.499	0.385	1.891
H21	-0.762	-1.162	-1.065	0.043	0.417	0.527
H22	0.158	-2.024	-2.345	-1.047	-0.252	1.722
H23	-1.192	-2.787	-1.454	-1.143	-1.381	0.119

# C[S@@](=O)[C@H]1CC[C@H](C(N)=O)C1=O

Energy above the relaxed shape: 4.771 eV

atom	x (Å)	y (Å)	z (Å)	Fx (eV/Å)	Fy (eV/Å)	Fz (eV/Å)
C1	2.460	-2.040	-0.669	0.809	7.301	4.814
S2	1.056	-1.744	-1.521	-1.585	2.633	-1.007
O3	0.003	-2.463	-0.852	-1.867	-2.153	0.670
C4	0.731	-0.005	-0.888	-1.942	1.885	-2.171
C5	-0.687	0.617	-1.636	6.157	2.200	2.084
C6	-1.725	0.207	-0.760	-2.018	-2.248	3.946
C7	-1.209	0.118	0.772	5.361	11.461	-9.803
C8	-1.460	1.580	1.363	3.792	-5.046	4.398
N9	-0.910	1.748	2.666	2.373	-3.319	-0.633
O10	-2.031	2.380	0.790	-3.365	5.049	-3.087
C11	0.360	0.216	0.560	1.072	-4.070	0.731
O12	1.227	0.043	1.428	-1.369	1.129	-0.388
H13	2.205	-1.781	0.545	0.982	-0.589	-3.312
H14	3.343	-1.437	-1.055	-1.324	0.153	0.582
H15	2.866	-2.897	-0.705	1.877	-6.976	-0.487
H16	1.557	0.568	-1.274	0.536	0.386	0.314
H17	-0.406	1.747	-1.696	-1.049	-1.846	0.247
H18	-0.608	0.225	-2.564	-0.599	-1.101	-3.073
H19	-2.477	0.957	-0.683	-1.160	-0.035	-0.408
H20	-2.048	-0.825	-0.933	-0.395	0.480	-0.551
H21	-1.444	-0.451	1.418	-3.183	-8.291	7.853
H22	0.000	1.079	2.883	-3.149	2.332	-0.847
H23	-0.788	2.690	2.956	0.045	0.661	0.126

# C=C(C)C/N=C(\CSC)OC

Energy above the relaxed shape: 3.770 eV

atom	x (Å)	y (Å)	z (Å)	Fx (eV/Å)	Fy (eV/Å)	Fz (eV/Å)
C1	2.236	-0.501	1.305	1.739	-2.264	-0.056
C2	1.774	-1.397	0.423	8.205	1.229	0.479
C3	2.819	-2.203	-0.324	2.711	-1.612	0.352
C4	0.590	-1.348	-0.190	-8.756	-2.237	2.252
N5	-0.460	-0.577	0.722	1.236	-1.301	-1.887
C6	-0.600	0.611	0.320	-1.007	-0.781	1.888
C7	0.167	1.214	-0.746	-7.982	6.483	0.921
S8	-0.639	1.046	-2.320	-1.459	-0.525	-2.652
C9	-2.386	1.766	-2.211	1.090	-2.491	4.352
O10	-1.570	1.408	0.952	2.113	-0.653	-1.683
C11	-2.218	0.733	2.016	-2.823	1.376	-0.572
H12	1.612	-0.002	1.896	-2.789	2.434	1.770
H13	3.207	-0.536	1.779	0.426	-0.331	-0.671
H14	3.987	-2.222	0.105	-3.262	0.582	-0.950
H15	2.555	-3.268	-0.288	-0.096	0.049	0.076
H16	2.862	-2.009	-1.418	-0.017	0.344	0.709
H17	0.131	-2.392	-0.115	0.462	0.677	0.181
H18	0.439	-1.286	-1.217	0.385	1.357	-1.972
H19	0.023	2.354	-0.592	1.072	-1.544	0.135
H20	1.058	0.978	-0.983	6.383	-1.913	-0.687
H21	-2.972	1.653	-3.094	0.007	-0.258	-0.559
H22	-2.818	1.199	-1.240	0.388	1.104	-2.558
H23	-2.264	2.749	-1.849	-0.089	1.364	-0.149
H24	-2.921	1.587	2.316	1.105	-1.326	0.536
H25	-1.479	0.416	2.755	-0.620	-0.216	-0.012
H26	-2.956	-0.041	1.609	1.579	0.453	0.754

# O[C@@H](/C=C\Oc1ccccc1)OC(F)(F)F

Energy above the relaxed shape: 2.300 eV

atom	x (Å)	y (Å)	z (Å)	Fx (eV/Å)	Fy (eV/Å)	Fz (eV/Å)
O1	-2.467	-0.615	-2.771	-1.041	2.152	-2.466
C2	-1.327	-0.835	-2.058	0.193	-0.664	-1.481
C3	-1.629	-1.295	-0.729	-3.739	-1.560	-1.568
C4	-0.979	-0.972	0.319	1.150	-0.058	5.877
O5	0.189	-0.259	0.295	-0.290	-1.785	-3.347
C6	0.565	0.441	1.301	-0.225	3.582	6.467
C7	-0.390	1.019	2.283	-0.229	-2.876	-5.502
C8	0.035	1.838	3.206	3.173	2.261	3.956
C9	1.466	2.006	3.423	-3.095	1.059	1.206
C10	2.351	1.434	2.552	2.275	4.735	6.583
C11	1.916	0.729	1.619	-2.121	-6.974	-10.426
O12	-0.672	-1.931	-2.697	3.023	-0.097	-1.578
C13	0.302	-1.539	-3.609	-2.088	0.974	-0.272
F14	1.343	-0.839	-3.098	-0.886	-1.224	-0.219
F15	-0.254	-0.656	-4.550	0.537	-0.762	1.006
F16	0.676	-2.593	-4.288	0.555	0.186	0.508
H17	-2.296	-0.111	-3.664	-0.121	-1.596	2.840
H18	-0.655	-0.034	-2.036	0.919	1.470	-0.080
H19	-2.561	-1.916	-0.704	1.121	0.547	0.425
H20	-1.251	-1.315	1.417	0.428	0.626	-2.461
H21	-1.432	0.917	2.026	-0.305	-0.100	0.269
H22	-0.649	2.330	3.916	0.357	-0.279	-0.534
H23	1.732	2.621	4.286	0.292	-0.218	-0.477
H24	3.377	1.632	2.735	0.828	-0.109	-0.172
H25	2.602	0.275	0.811	-0.712	0.708	1.445

# CC#CCC(=O)SCS

Energy above the relaxed shape: 1.683 eV

atom	x (Å)	y (Å)	z (Å)	Fx (eV/Å)	Fy (eV/Å)	Fz (eV/Å)
C1	-0.221	3.284	-1.396	0.939	-1.864	1.760
C2	0.312	2.192	-0.350	-8.633	17.562	-16.846
C3	0.669	1.472	0.343	7.459	-15.203	14.565
C4	1.131	0.443	1.272	0.002	-0.034	0.040
C5	0.682	-0.928	0.786	0.064	0.038	0.007
O6	1.334	-1.605	0.029	-0.030	0.008	0.013
S7	-0.895	-1.415	1.416	-0.004	0.003	0.004
C8	-1.065	-2.973	0.524	-0.003	0.002	-0.020
S9	-1.498	-2.831	-1.221	-0.001	-0.007	0.014
H10	-0.121	2.916	-2.416	0.070	-0.145	0.180
H11	-1.270	3.509	-1.216	0.075	-0.160	0.151
H12	0.348	4.208	-1.309	0.060	-0.178	0.148
H13	0.735	0.630	2.271	0.018	-0.010	-0.027
H14	2.218	0.428	1.320	-0.016	-0.009	0.009
H15	-1.874	-3.513	1.010	-0.011	-0.003	0.004
H16	-0.140	-3.531	0.637	0.007	-0.003	0.000
H17	-0.297	-2.385	-1.605	0.005	0.004	-0.003

# NC(=O)C/C(=N\O)c1ccc(Cl)cc1

Energy above the relaxed shape: 0.218 eV

atom	x (Å)	y (Å)	z (Å)	Fx (eV/Å)	Fy (eV/Å)	Fz (eV/Å)
N1	1.278	2.528	-1.831	-0.009	-0.015	0.012
C2	1.716	1.318	-1.409	-0.008	0.001	0.009
O3	2.189	0.478	-2.150	0.004	-0.003	-0.004
C4	1.572	1.087	0.093	0.012	-0.009	-0.022
C5	0.138	0.859	0.487	0.224	0.531	-0.020
N6	-0.669	1.799	0.823	-0.500	0.528	0.226
O7	-0.104	3.111	0.798	4.292	-3.865	-2.089
C8	-0.416	-0.510	0.487	-0.053	-0.010	0.014
C9	0.173	-1.504	-0.297	0.001	0.008	-0.006
C10	-0.354	-2.791	-0.319	0.013	0.032	0.003
C11	-1.465	-3.082	0.456	-0.012	0.010	0.029
Cl12	-2.113	-4.685	0.448	-0.008	-0.004	-0.003
C13	-2.063	-2.109	1.250	0.012	0.001	-0.017
C14	-1.539	-0.827	1.259	0.000	-0.016	-0.001
H15	1.242	2.694	-2.821	0.000	0.004	0.011
H16	0.778	3.129	-1.200	-0.010	0.023	0.011
H17	2.168	0.216	0.343	0.013	0.015	0.004
H18	1.949	1.954	0.631	-0.008	0.031	0.011
H19	-0.743	3.638	1.105	-3.967	2.738	1.833
H20	1.030	-1.275	-0.917	0.005	-0.001	-0.003
H21	0.094	-3.558	-0.932	0.008	-0.009	-0.008
H22	-2.924	-2.360	1.851	-0.005	-0.006	0.004
H23	-1.991	-0.062	1.871	-0.005	0.015	0.005